Distorted molecules, calculated positions (Å) and forces (kcal/mol/Å, ±0.2). Atoms in the order of the SMILES, hydrogens last

C=CO[C@H](/C=C/[C@@H]1CO1)c1ccco1

Energy above the relaxed shape: 58.3 kcal/mol

atom x y z Fx Fy Fz
C1 1.328 3.107 1.195 82.2 -72.4 -65.2
C2 1.980 2.098 0.431 -25.8 51.2 -3.6
O3 1.448 0.840 0.050 176.1 111.4 -54.0
C4 0.394 0.525 0.628 -127.3 -159.0 131.8
C5 0.374 -1.122 0.555 -35.5 97.3 19.8
C6 1.320 -1.760 -0.039 -16.9 -77.1 -5.3
C7 1.120 -3.251 -0.148 99.3 18.0 -15.4
C8 0.190 -3.858 -1.077 62.0 -105.4 -11.3
O9 0.022 -3.895 0.279 -59.0 -1.8 75.7
C10 -0.849 1.006 0.128 -51.6 15.4 -89.2
C11 -1.923 1.689 0.572 22.3 2.4 61.2
C12 -2.810 1.944 -0.436 -33.2 -9.9 -83.7
C13 -2.285 1.351 -1.583 20.1 13.8 70.3
O14 -1.090 0.785 -1.297 11.1 4.0 46.6
H15 0.481 2.823 1.730 -30.2 7.1 17.9
H16 1.898 4.032 1.262 -11.5 -5.8 7.7
H17 2.910 2.322 -0.153 -24.4 -9.5 17.2
H18 0.339 0.633 1.766 8.8 11.7 -23.8
H19 -0.476 -1.619 0.982 -6.3 -2.8 0.9
H20 2.204 -1.407 -0.462 24.7 20.3 -13.2
H21 2.082 -3.769 0.058 -16.1 -0.1 -5.5
H22 -0.427 -3.294 -1.607 -61.6 57.8 -49.0
H23 0.362 -4.908 -1.459 2.4 33.7 -0.5
H24 -2.075 1.995 1.595 4.2 0.5 0.8
H25 -3.757 2.464 -0.433 4.6 -1.3 6.9
H26 -2.523 1.291 -2.586 -18.6 0.8 -37.2

C=CCNC(=O)CSC

Energy above the relaxed shape: 20.7 kcal/mol

atom x y z Fx Fy Fz
C1 -1.931 1.083 -1.171 -40.2 -59.6 86.3
C2 -1.037 0.983 -2.094 5.3 39.8 -79.8
C3 0.240 0.292 -2.093 56.4 -3.8 3.5
N4 0.416 -0.519 -0.912 65.3 30.7 20.1
C5 1.452 -0.345 -0.025 58.6 50.8 -22.2
O6 2.419 0.504 -0.217 -83.1 -71.6 17.4
C7 1.478 -1.293 1.226 22.4 7.5 -32.3
S8 -0.112 -1.664 1.942 0.1 18.3 12.8
C9 -0.470 0.052 2.551 -16.7 -40.2 -34.8
H10 -1.827 0.397 -0.226 -5.4 38.8 -36.5
H11 -2.920 1.470 -1.357 3.8 10.3 2.9
H12 -1.266 1.543 -3.037 9.5 -13.2 16.2
H13 1.123 1.037 -2.090 -30.3 -27.1 -2.8
H14 0.355 -0.386 -2.966 -3.3 15.8 5.3
H15 -0.275 -1.123 -0.612 -38.1 -30.6 11.8
H16 1.932 -2.262 0.879 -7.5 21.6 10.8
H17 2.153 -0.770 1.927 -7.1 -12.4 -4.6
H18 -1.463 -0.038 2.921 -19.8 3.4 7.9
H19 -0.482 0.664 1.665 4.7 13.0 0.8
H20 0.160 0.365 3.330 25.3 8.3 17.1